# Calculated conformers (isolated molecules, atoms numbered as in the SMILES, hydrogens last, ±0.004 eV)

## C=C[C@H](O/C=C\OC(F)(F)F)c1ccccc1

conformer	shape	ΔE (eV)
1	C1-C2-C3-O4 1°; C2-C3-O4-C5 173°; C3-O4-C5-C6 164°; C5-C6-O7-C8 -140°; C6-O7-C8-F9 -178°	0.000
2	C1-C2-C3-O4 1°; C2-C3-O4-C5 173°; C3-O4-C5-C6 170°; C5-C6-O7-C8 -168°; C6-O7-C8-F9 179°	0.003
3	C1-C2-C3-O4 -122°; C2-C3-O4-C5 67°; C3-O4-C5-C6 -176°; C5-C6-O7-C8 151°; C6-O7-C8-F9 -61°	0.015
4	C1-C2-C3-O4 -1°; C2-C3-O4-C5 170°; C3-O4-C5-C6 -9°; C5-C6-O7-C8 145°; C6-O7-C8-F9 -59°	0.016
5	C1-C2-C3-O4 -123°; C2-C3-O4-C5 175°; C3-O4-C5-C6 -171°; C5-C6-O7-C8 -178°; C6-O7-C8-F9 -179°	0.024

## COC(=O)[C@H]1CCC[C@H](C(=O)O)N1

conformer	shape	ΔE (eV)
1	C1-O2-C3-O4 -1°; O2-C3-C5-C6 49°; C8-C9-C10-O11 -140°; C9-C10-O12-H25 176°; C3 on C5 axial; C10 on C9 equatorial	0.000
2	C1-O2-C3-O4 0°; O2-C3-C5-C6 -160°; C8-C9-C10-O11 -140°; C9-C10-O12-H25 176°; C3 on C5 axial; C10 on C9 equatorial	0.021
3	C1-O2-C3-O4 1°; O2-C3-C5-C6 76°; C8-C9-C10-O11 -96°; C9-C10-O12-H25 -176°; C3 on C5 axial; C10 on C9 equatorial	0.073
4	C1-O2-C3-O4 -1°; O2-C3-C5-C6 174°; C8-C9-C10-O11 -93°; C9-C10-O12-H25 -176°; C3 on C5 axial; C10 on C9 equatorial	0.133

## O=C(O)C/C(=N/O)C(=O)O

conformer	shape	ΔE (eV)
1	O1-C2-O3-H11 0°; O1-C2-C4-C5 -2°; C2-C4-C5-N6 113°; C5-N6-O7-H14 3°; C4-C5-C8-O9 173°; hydrogen bond O7-H···O9 1.73 Å	0.000
2	O1-C2-O3-H11 2°; O1-C2-C4-C5 -158°; C2-C4-C5-N6 -118°; C5-N6-O7-H14 -178°; C4-C5-C8-O9 3°; hydrogen bond O10-H···O7 1.74 Å	0.085
3	O1-C2-O3-H11 1°; O1-C2-C4-C5 3°; C2-C4-C5-N6 125°; C5-N6-O7-H14 -179°; C4-C5-C8-O9 -38°	0.119
4	O1-C2-O3-H11 0°; O1-C2-C4-C5 0°; C2-C4-C5-N6 124°; C5-N6-O7-H14 -179°; C4-C5-C8-O9 149°	0.163
5	O1-C2-O3-H11 0°; O1-C2-C4-C5 148°; C2-C4-C5-N6 -113°; C5-N6-O7-H14 178°; C4-C5-C8-O9 46°	0.176

## O=C(O)C/C(=N\O)C(=O)O

conformer	shape	ΔE (eV)
1	O1-C2-O3-H11 1°; O1-C2-C4-C5 6°; C2-C4-C5-N6 78°; C5-N6-O7-H14 -179°; C4-C5-C8-O9 -3°; hydrogen bond O10-H···N6 2.05 Å	0.000
2	O1-C2-O3-H11 1°; O1-C2-C4-C5 -176°; C2-C4-C5-N6 -97°; C5-N6-O7-H14 -180°; C4-C5-C8-O9 1°; hydrogen bond O10-H···N6 2.05 Å	0.044
3	O1-C2-O3-H11 0°; O1-C2-C4-C5 0°; C2-C4-C5-N6 97°; C5-N6-O7-H14 -180°; C4-C5-C8-O9 -6°	0.055
4	O1-C2-O3-H11 0°; O1-C2-C4-C5 -6°; C2-C4-C5-N6 102°; C5-N6-O7-H14 -180°; C4-C5-C8-O9 -5°	0.056
5	O1-C2-O3-H11 -179°; O1-C2-C4-C5 116°; C2-C4-C5-N6 -104°; C5-N6-O7-H14 180°; C4-C5-C8-O9 -6°; hydrogen bond O3-H···O9 1.84 Å; hydrogen bond O10-H···N6 2.04 Å	0.066